## Deprotonation enthalpies of CNCNC1CC1 (computed, gas phase, 298.15 K, ±1.8 kJ/mol)

{"ion_formed": "CNC[N-]C1CC1", "atom": "N", "deprotonation_enthalpy_kj_per_mol": 1604.0}
{"ion_formed": "C[N-]CNC1CC1", "atom": "N", "deprotonation_enthalpy_kj_per_mol": 1619.5}